**Torsional energies of CO[C@@H]1CS1 (computed, isolated molecules, the rest relaxed at each angle, atoms numbered as in the SMILES, hydrogens last, machine-learned potential, ±0.1 kcal/mol)**

{"c1_o2_c3_c4_angle_degrees": 0, "energy_kcal_per_mol": 3.5}
{"c1_o2_c3_c4_angle_degrees": 60, "energy_kcal_per_mol": 2.9}
{"c1_o2_c3_c4_angle_degrees": 120, "energy_kcal_per_mol": 2.7}
{"c1_o2_c3_c4_angle_degrees": 180, "energy_kcal_per_mol": 1.3}
{"c1_o2_c3_c4_angle_degrees": 240, "energy_kcal_per_mol": 4.5}
{"c1_o2_c3_c4_angle_degrees": 300, "energy_kcal_per_mol": 4.6}